Computed binding of pairs of molecules (isolated molecules, best geometry found, against the relaxed molecules far apart, ±0.4 kJ/mol)

pair: binding energy (kJ/mol) | closest contact
N#CCC1C=C1 with NC=O: 37.1 | N···H 2.10 Å
C=C(C)[S@@](C)=O with O=c1cc[nH]c(=O)[nH]1: 57.2 | O···H 1.75 Å
CNOC(C)=O with C1CCOC1: 27.3 | H···O 2.04 Å
S with CSSC: 13.2 | H···S 2.73 Å
CC(C)=O with CS(C)=O: 36.1 | O···H 2.38 Å
Clc1ccc[nH]1 with O=c1cc[nH]c(=O)[nH]1: 34.9 | H···O 1.91 Å